Molecules relaxed and distorted: computed positions (Å); atoms in the order of the SMILES, hydrogens last

**CSc1ncccc1OC(C)=O**

Relaxed:
21
positions
C -2.430 -2.161 -0.814
S -0.857 -1.371 -1.172
C -0.515 -0.659 0.397
N -1.326 -0.882 1.425
C -1.020 -0.311 2.597
C 0.091 0.490 2.797
C 0.942 0.720 1.719
C 0.630 0.137 0.513
O 1.448 0.272 -0.596
C 1.276 1.413 -1.339
C 2.111 1.340 -2.578
O 0.549 2.303 -1.011
H -2.312 -2.913 -0.040
H -3.163 -1.425 -0.497
H -2.743 -2.626 -1.746
H -1.707 -0.512 3.409
H 0.286 0.925 3.766
H 1.824 1.339 1.806
H 3.128 1.050 -2.327
H 1.697 0.573 -3.230
H 2.096 2.300 -3.080

302 meV higher:
21
positions
C -2.438 -2.145 -0.827
S -0.848 -1.361 -1.189
C -0.522 -0.631 0.409
N -1.331 -0.838 1.390
C -1.033 -0.289 2.613
C 0.109 0.467 2.789
C 0.928 0.699 1.720
C 0.627 0.140 0.523
O 1.446 0.232 -0.627
C 1.286 1.387 -1.346
C 2.098 1.330 -2.559
O 0.543 2.313 -1.007
H -2.312 -2.932 -0.037
H -3.134 -1.387 -0.508
H -2.720 -2.621 -1.762
H -1.687 -0.497 3.412
H 0.288 0.915 3.768
H 1.809 1.297 1.774
H 3.158 1.040 -2.339
H 1.677 0.550 -3.222
H 2.091 2.316 -3.067

**N/N=C\C=C/B(O)O**

Relaxed:
15
positions
N -0.920 1.583 -0.777
N 0.298 1.486 -1.451
C 1.259 0.913 -0.829
C 1.288 0.410 0.560
C 0.520 -0.552 1.104
B -0.561 -1.474 0.423
O -0.602 -2.748 0.912
O -1.417 -1.119 -0.558
H -0.808 1.713 0.226
H -1.438 2.347 -1.181
H 2.184 0.861 -1.391
H 2.091 0.834 1.157
H 0.768 -0.812 2.129
H -1.272 -3.267 0.461
H -1.391 -0.171 -0.783

364 meV higher:
15
positions
N -0.931 1.562 -0.800
N 0.283 1.509 -1.489
C 1.263 0.907 -0.792
C 1.272 0.429 0.539
C 0.538 -0.557 1.131
B -0.561 -1.470 0.400
O -0.557 -2.731 0.920
O -1.409 -1.132 -0.566
H -0.793 1.716 0.226
H -1.480 2.332 -1.189
H 2.207 0.833 -1.349
H 2.094 0.818 1.136
H 0.750 -0.799 2.122
H -1.276 -3.246 0.435
H -1.371 -0.153 -0.755